# Calculated conformers (isolated molecules, atoms numbered as in the SMILES, hydrogens last, ±0.1 kcal/mol)

## CC(=O)O[C@H](O)Cc1ccc(Cl)cc1

conformer: shape, relative energy (kcal/mol)
1: C1-C2-O4-C5 -179°; C2-O4-C5-O6 -66°; O4-C5-O6-H19 71°; O4-C5-C7-C8 -64°; C5-C7-C8-C9 -89°; hydrogen bond O6-H···O3 2.16 Å, 0.00
2: C1-C2-O4-C5 -179°; C2-O4-C5-O6 -65°; O4-C5-O6-H19 72°; O4-C5-C7-C8 -170°; C5-C7-C8-C9 101°; hydrogen bond O6-H···O3 2.15 Å, 0.17
3: C1-C2-O4-C5 -180°; C2-O4-C5-O6 -64°; O4-C5-O6-H19 69°; O4-C5-C7-C8 59°; C5-C7-C8-C9 80°; hydrogen bond O6-H···O3 2.11 Å, 0.56
4: C1-C2-O4-C5 177°; C2-O4-C5-O6 59°; O4-C5-O6-H19 -67°; O4-C5-C7-C8 -50°; C5-C7-C8-C9 -79°; hydrogen bond O6-H···O3 2.10 Å, 2.14
5: C1-C2-O4-C5 177°; C2-O4-C5-O6 -156°; O4-C5-O6-H19 -68°; O4-C5-C7-C8 60°; C5-C7-C8-C9 86°, 2.75

## CC(=O)O[C@H](S)CC(N)=O

1: C1-C2-O4-C5 179°; C2-O4-C5-S6 -75°; O4-C5-S6-H15 80°; O4-C5-C7-C8 -165°; C5-C7-C8-N9 -128°, 0.00
2: C1-C2-O4-C5 178°; C2-O4-C5-S6 -76°; O4-C5-S6-H15 75°; O4-C5-C7-C8 70°; C5-C7-C8-N9 -52°, 0.34
3: C1-C2-O4-C5 -178°; C2-O4-C5-S6 70°; O4-C5-S6-H15 -77°; O4-C5-C7-C8 -46°; C5-C7-C8-N9 109°, 0.50
4: C1-C2-O4-C5 180°; C2-O4-C5-S6 -162°; O4-C5-S6-H15 -79°; O4-C5-C7-C8 47°; C5-C7-C8-N9 -111°, 0.64
5: C1-C2-O4-C5 -177°; C2-O4-C5-S6 66°; O4-C5-S6-H15 -72°; O4-C5-C7-C8 -158°; C5-C7-C8-N9 -138°, 1.02

19
CC(=O)O[C@H](S)CC(N)=O conformer 1, 0.00 kcal/mol
C -2.8739 1.4982 -1.3224
C -2.0827 0.8608 -0.2227
O -2.4669 0.6653 0.9008
O -0.8453 0.5264 -0.6519
C 0.0070 -0.0652 0.3341
S 0.6435 1.1501 1.5141
C 1.1736 -0.6723 -0.4182
C 1.9306 -1.6298 0.4835
N 3.2724 -1.4309 0.5612
O 1.3642 -2.5384 1.0557
H -2.9231 0.8287 -2.1782
H -3.8708 1.7247 -0.9632
H -2.3740 2.4100 -1.6427
H -0.5405 -0.8296 0.8775
H -0.4601 1.1964 2.2670
H 0.7765 -1.2530 -1.2502
H 1.8116 0.1123 -0.8258
H 3.7799 -1.9853 1.2277
H 3.6780 -0.5684 0.2535

19
CC(=O)O[C@H](S)CC(N)=O conformer 2, 0.34 kcal/mol
C -0.2100 2.1955 1.9242
C -0.8649 1.5549 0.7405
O -1.9580 1.8129 0.3123
O -0.0614 0.6101 0.1944
C -0.6166 -0.1077 -0.9253
S -1.8262 -1.3505 -0.4121
C 0.5340 -0.7633 -1.6676
C 1.2267 -1.9269 -0.9713
N 1.6419 -1.6956 0.3011
O 1.4394 -2.9714 -1.5541
H 0.7985 2.5130 1.6712
H -0.8051 3.0403 2.2505
H -0.1401 1.4645 2.7282
H -1.1177 0.6122 -1.5654
H -2.7926 -0.4641 -0.1495
H 0.1632 -1.1516 -2.6122
H 1.2794 0.0053 -1.8790
H 1.3012 -0.8977 0.8048
H 2.0084 -2.4800 0.8093

19
CC(=O)O[C@H](S)CC(N)=O conformer 3, 0.50 kcal/mol
C 2.0888 -0.3161 1.6519
C 1.3365 -0.1172 0.3724
O 1.4974 0.8003 -0.3962
O 0.4349 -1.0963 0.1969
C -0.3632 -1.1001 -1.0020
S 0.5922 -1.4884 -2.4811
C -1.2255 0.1480 -1.1520
C -1.9164 0.4586 0.1627
N -1.4482 1.5550 0.8111
O -2.8107 -0.2390 0.5991
H 2.5289 -1.3100 1.6701
H 2.8581 0.4425 1.7398
H 1.3953 -0.2461 2.4880
H -1.0117 -1.9589 -0.8507
H 1.1679 -0.2858 -2.5895
H -0.6306 0.9832 -1.5080
H -1.9966 -0.0796 -1.8847
H -0.6567 2.0649 0.4665
H -1.8403 1.7850 1.7057

19
CC(=O)O[C@H](S)CC(N)=O conformer 4, 0.64 kcal/mol
C 2.5269 0.7091 0.8647
C 1.1387 1.0942 0.4543
O 0.8543 1.9701 -0.3249
O 0.2270 0.3153 1.0659
C -1.1566 0.5937 0.7575
S -2.1764 -0.1432 2.0365
C -1.4856 0.1252 -0.6591
C -0.9638 -1.2755 -0.9045
N 0.0614 -1.3582 -1.7878
O -1.4131 -2.2543 -0.3352
H 2.7449 -0.2875 0.4845
H 3.2335 1.4235 0.4583
H 2.5975 0.6715 1.9487
H -1.3080 1.6694 0.8230
H -2.1051 -1.3862 1.5368
H -2.5660 0.1182 -0.7830
H -1.0498 0.8323 -1.3614
H 0.4365 -2.2650 -1.9992
H 0.4035 -0.5528 -2.2752

## CC(=O)O[C@H](S)CC1CC1

1: C1-C2-O4-C5 178°; C2-O4-C5-S6 -76°; O4-C5-S6-H15 75°; O4-C5-C7-C8 -61°; C5-C7-C8-C9 -81°, 0.00
2: C1-C2-O4-C5 179°; C2-O4-C5-S6 -76°; O4-C5-S6-H15 76°; O4-C5-C7-C8 -169°; C5-C7-C8-C9 149°, 0.30
3: C1-C2-O4-C5 -179°; C2-O4-C5-S6 -131°; O4-C5-S6-H15 -72°; O4-C5-C7-C8 -61°; C5-C7-C8-C9 159°, 1.63
4: C1-C2-O4-C5 179°; C2-O4-C5-S6 -149°; O4-C5-S6-H15 -71°; O4-C5-C7-C8 -170°; C5-C7-C8-C9 149°, 1.64
5: C1-C2-O4-C5 180°; C2-O4-C5-S6 -147°; O4-C5-S6-H15 -74°; O4-C5-C7-C8 60°; C5-C7-C8-C9 165°, 2.31